**Computed enthalpies of isomers of C11H10ClF3O (isolated molecules, 298.15 K, from a machine-learned potential, ±0.7 kcal/mol)**

isomer,relative enthalpy (kcal/mol)
CC(=O)C[C@H](Cl)c1ccc(C(F)(F)F)cc1,0.0
O=C[C@H](CCl)Cc1ccc(C(F)(F)F)cc1,7.1
O=C[C@H](Cl)CCc1ccc(C(F)(F)F)cc1,7.1
O=CC[C@H](CCl)c1ccc(C(F)(F)F)cc1,7.2
FC(F)(F)O[C@H]1CC[C@@H]1c1ccc(Cl)cc1,17.7
O[C@H](/C=C/CCl)c1ccc(C(F)(F)F)cc1,18.3